# Reaction enthalpies from bond strengths (computed, isolated molecules, 298.15 K, bond dissociation enthalpies in kcal/mol, ±0.5 kcal/mol)

C#CC(CCC#N)=NO + N -> N#CCCN + C#CC=NO: ΔH 12.6 kcal/mol
  broken: C-C in C#CC(CCC#N)=NO 93.5, N-H in N 107.2
  formed: C-N in N#CCCN 87.4, C-H in C#CC=NO 100.7